Computed reaction energies (isolated molecules, 298.15 K, from a machine-learned potential, ±3 kJ/mol)

| reaction | type | ΔH (kJ/mol) |
| --- | --- | --- |
| OCC1CCCC(CO)N1 + chlorine (ClCl) = OCC1CCCC(Cl)(CO)N1 + hydrogen chloride (Cl) | chlorination of a saturated carbon | -162.3 |
| OCC1CCCC(CO)N1 + methane (C) = CC1CCCC(CO)N1 + methanol (CO) | exchange of groups with methane | 26.6 |
| C#CC1CCN(O)C(=O)C1 + chlorine (ClCl) = C#CC1(Cl)CCN(O)C(=O)C1 + hydrogen chloride (Cl) | chlorination of a saturated carbon | -117.7 |
| C#CC1CCN(O)C(=O)C1 + hydrogen ([H][H]) = C=CC1CCN(O)C(=O)C1 | hydrogenation of the C#C bond to C=C | -171.6 |
| COC(=O)NC(=S)NOC(F)(F)F + chlorine (ClCl) = O=C(NC(=S)NOC(F)(F)F)OCCl + hydrogen chloride (Cl) | chlorination of a saturated carbon | -113.4 |
| COC(=O)NC(=S)NOC(F)(F)F + water (O) = COC(=O)O + NC(=S)NOC(F)(F)F | hydrolysis of the C(=O)-N bond | -5.4 |
| CC(C)OC(=O)CC(F)(F)F + chlorine (ClCl) = CC(CCl)OC(=O)CC(F)(F)F + hydrogen chloride (Cl) | chlorination of a saturated carbon | -112.3 |
| CC(C)OC(=O)CC(F)(F)F + water (O) = 2-propanol (CC(C)O) + O=C(O)CC(F)(F)F | hydrolysis of the C(=O)-O bond | 21.1 |
| CN(C)CNC(=O)c1cccc(C2CC2)c1 + nitric acid (O[N+](=O)[O-]) = CN(C)CNC(=O)c1ccc([N+](=O)[O-])c(C2CC2)c1 + water (O) | nitration of the aromatic ring with nitric acid | -113.2 |
| CN(C)CNC(=O)c1cccc(C2CC2)c1 + chlorine (ClCl) = CN(C)CNC(=O)c1cccc(C2CC2Cl)c1 + hydrogen chloride (Cl) | chlorination of a saturated carbon | -120.9 |